Conformers, computed (isolated molecules, atoms numbered as in the SMILES, hydrogens last, from a machine-learned potential, ±0.1 kcal/mol):

**NS(=O)(=O)[C@@H]1CC[C@H]2CCC[C@H]2C1**

{"conformer": "1", "shape": "H14-N1-S2-O3 -129°; N1-S2-C5-C6 63°; S2 on C5 equatorial; C9 on C8 equatorial; C11 on C12 axial", "energy_above_the_lowest_kcal_per_mol": 0.00}
{"conformer": "2", "shape": "H14-N1-S2-O3 3°; N1-S2-C5-C6 -62°; S2 on C5 equatorial; C9 on C8 equatorial; C11 on C12 axial", "energy_above_the_lowest_kcal_per_mol": 0.07}
{"conformer": "3", "shape": "H14-N1-S2-O3 -127°; N1-S2-C5-C6 -176°; S2 on C5 equatorial; C9 on C8 equatorial; C11 on C12 axial", "energy_above_the_lowest_kcal_per_mol": 0.08}
{"conformer": "4", "shape": "H14-N1-S2-O3 131°; N1-S2-C5-C6 -63°; S2 on C5 axial; C9 on C8 axial; C11 on C12 equatorial", "energy_above_the_lowest_kcal_per_mol": 1.89}
{"conformer": "5", "shape": "H14-N1-S2-O3 126°; N1-S2-C5-C6 -171°; S2 on C5 axial; C9 on C8 axial; C11 on C12 equatorial", "energy_above_the_lowest_kcal_per_mol": 1.90}

**CC(=O)Nc1nocc1S[C@@H](OC(F)(F)F)c1cnccn1**

{"conformer": "1", "shape": "C1-C2-N4-C5 5°; C2-N4-C5-N6 -15°; C8-C9-S10-C11 92°; C9-S10-C11-O12 -66°; S10-C11-O12-C13 -98°", "energy_above_the_lowest_kcal_per_mol": 0.00}
{"conformer": "2", "shape": "C1-C2-N4-C5 11°; C2-N4-C5-N6 4°; C8-C9-S10-C11 105°; C9-S10-C11-O12 -22°; S10-C11-O12-C13 -95°; hydrogen bond N4-H···N22 1.88 Å", "energy_above_the_lowest_kcal_per_mol": 3.31}
{"conformer": "3", "shape": "C1-C2-N4-C5 -178°; C2-N4-C5-N6 125°; C8-C9-S10-C11 -89°; C9-S10-C11-O12 62°; S10-C11-O12-C13 -137°", "energy_above_the_lowest_kcal_per_mol": 3.83}
{"conformer": "4", "shape": "C1-C2-N4-C5 -6°; C2-N4-C5-N6 -2°; C8-C9-S10-C11 -110°; C9-S10-C11-O12 -83°; S10-C11-O12-C13 -149°; hydrogen bond N4-H···O12 2.26 Å", "energy_above_the_lowest_kcal_per_mol": 4.47}
{"conformer": "5", "shape": "C1-C2-N4-C5 3°; C2-N4-C5-N6 2°; C8-C9-S10-C11 100°; C9-S10-C11-O12 69°; S10-C11-O12-C13 -139°", "energy_above_the_lowest_kcal_per_mol": 4.73}

**C#C/C(CCC)=N/O**

{"conformer": "1", "shape": "C2-C3-C4-C5 -72°; C3-C4-C5-C6 -64°; C3-N7-O8-H17 179°", "energy_above_the_lowest_kcal_per_mol": 0.00}
{"conformer": "2", "shape": "C2-C3-C4-C5 92°; C3-C4-C5-C6 -179°; C3-N7-O8-H17 -179°", "energy_above_the_lowest_kcal_per_mol": 0.01}
{"conformer": "3", "shape": "C2-C3-C4-C5 99°; C3-C4-C5-C6 -63°; C3-N7-O8-H17 -178°", "energy_above_the_lowest_kcal_per_mol": 0.34}

**C#C/C(CCC)=N\O**

{"conformer": "1", "shape": "C2-C3-C4-C5 -60°; C3-C4-C5-C6 -63°; C3-N7-O8-H17 -180°", "energy_above_the_lowest_kcal_per_mol": 0.00}
{"conformer": "2", "shape": "C2-C3-C4-C5 65°; C3-C4-C5-C6 -177°; C3-N7-O8-H17 180°", "energy_above_the_lowest_kcal_per_mol": 0.17}
{"conformer": "3", "shape": "C2-C3-C4-C5 -179°; C3-C4-C5-C6 179°; C3-N7-O8-H17 180°", "energy_above_the_lowest_kcal_per_mol": 0.81}
{"conformer": "4", "shape": "C2-C3-C4-C5 -171°; C3-C4-C5-C6 71°; C3-N7-O8-H17 -180°", "energy_above_the_lowest_kcal_per_mol": 1.24}
{"conformer": "5", "shape": "C2-C3-C4-C5 88°; C3-C4-C5-C6 -61°; C3-N7-O8-H17 179°", "energy_above_the_lowest_kcal_per_mol": 1.38}

**C[C@@H](N)N1CCC[C@@H](O)[C@@H]1Br**

{"conformer": "1", "shape": "C1-C2-N3-H16 -70°; C1-C2-N4-C5 171°; C7-C8-O9-H25 71°; C2 on N4 equatorial; O9 on C8 axial; Br11 on C10 axial", "energy_above_the_lowest_kcal_per_mol": 0.00}
{"conformer": "2", "shape": "C1-C2-N3-H16 70°; C1-C2-N4-C5 171°; C7-C8-O9-H25 74°; C2 on N4 equatorial; O9 on C8 axial; Br11 on C10 axial", "energy_above_the_lowest_kcal_per_mol": 0.57}
{"conformer": "3", "shape": "C1-C2-N3-H16 -171°; C1-C2-N4-C5 -75°; C7-C8-O9-H25 -70°; C2 on N4 equatorial; O9 on C8 axial; Br11 on C10 axial", "energy_above_the_lowest_kcal_per_mol": 1.17}
{"conformer": "4", "shape": "C1-C2-N3-H16 68°; C1-C2-N4-C5 176°; C7-C8-O9-H25 51°", "energy_above_the_lowest_kcal_per_mol": 6.02}
{"conformer": "5", "shape": "C1-C2-N3-H16 69°; C1-C2-N4-C5 176°; C7-C8-O9-H25 -55°", "energy_above_the_lowest_kcal_per_mol": 6.92}

**C[C@@H](N)N1CCC[C@@H](O)[C@H]1Br**

{"conformer": "1", "shape": "C1-C2-N3-H16 69°; C1-C2-N4-C5 176°; C7-C8-O9-H25 74°; C2 on N4 equatorial; O9 on C8 equatorial; Br11 on C10 axial", "energy_above_the_lowest_kcal_per_mol": 0.00}
{"conformer": "2", "shape": "C1-C2-N3-H16 -166°; C1-C2-N4-C5 -50°; C7-C8-O9-H25 74°; C2 on N4 equatorial; O9 on C8 equatorial; Br11 on C10 axial", "energy_above_the_lowest_kcal_per_mol": 0.68}
{"conformer": "3", "shape": "C1-C2-N3-H16 45°; C1-C2-N4-C5 41°; C7-C8-O9-H25 73°; C2 on N4 equatorial; O9 on C8 equatorial; Br11 on C10 axial", "energy_above_the_lowest_kcal_per_mol": 1.94}
{"conformer": "4", "shape": "C1-C2-N3-H16 -75°; C1-C2-N4-C5 45°; C7-C8-O9-H25 165°; C2 on N4 equatorial; O9 on C8 equatorial; Br11 on C10 axial", "energy_above_the_lowest_kcal_per_mol": 5.51}